Calculated effects of one substituent (isolated molecules, 298.15 K, from a machine-learned potential, ±0.5 kcal/mol)

**Bond dissociation enthalpy**

substituent    molecule            product                     bond dissociation enthalpy (kcal/mol)
2-oxopropyl    CC(=O)CCC(O)C1CC1   CC(=O)CC[C](O)C1CC1 + [H]   90.9
dimethylamino  CN(C)CC(O)C1CC1     CN(C)C[C](O)C1CC1 + [H]     91.0
acetyl         CC(=O)CC(O)C1CC1    CC(=O)C[C](O)C1CC1 + [H]    92.0
phenyl         OC(Cc1ccccc1)C1CC1  O[C](Cc1ccccc1)C1CC1 + [H]  93.1
H              CC(O)C1CC1          C[C](O)C1CC1 + [H]          93.7
formyl         O=CCC(O)C1CC1       O=CC[C](O)C1CC1 + [H]       95.5

**Proton affinity**

substituent      molecule                      product                           proton affinity (kcal/mol)
cyano            N#Cc1cccc(NC(=O)CC=O)c1       N#Cc1cccc(NC(=[OH+])CC=O)c1       205.2
formyl           O=CCC(=O)Nc1cccc(C=O)c1       O=CCC(=[OH+])Nc1cccc(C=O)c1       209.4
chloro           O=CCC(=O)Nc1cccc(Cl)c1        O=CCC(=[OH+])Nc1cccc(Cl)c1        209.5
fluoro           O=CCC(=O)Nc1cccc(F)c1         O=CCC(=[OH+])Nc1cccc(F)c1         210.7
acetyl           CC(=O)c1cccc(NC(=O)CC=O)c1    CC(=O)c1cccc(NC(=[OH+])CC=O)c1    211.3
mercapto         O=CCC(=O)Nc1cccc(S)c1         O=CCC(=[OH+])Nc1cccc(S)c1         211.4
methoxycarbonyl  COC(=O)c1cccc(NC(=O)CC=O)c1   COC(=O)c1cccc(NC(=[OH+])CC=O)c1   211.9
methoxy          COc1cccc(NC(=O)CC=O)c1        COc1cccc(NC(=[OH+])CC=O)c1        213.9
isopropyl        CC(C)c1cccc(NC(=O)CC=O)c1     CC(C)c1cccc(NC(=[OH+])CC=O)c1     214.3
cyclopropyl      O=CCC(=O)Nc1cccc(C2CC2)c1     O=CCC(=[OH+])Nc1cccc(C2CC2)c1     214.4
tert-butyl       CC(C)(C)c1cccc(NC(=O)CC=O)c1  CC(C)(C)c1cccc(NC(=[OH+])CC=O)c1  214.8
amino            Nc1cccc(NC(=O)CC=O)c1         Nc1cccc(NC(=[OH+])CC=O)c1         214.9

substituent      molecule              product                   proton affinity (kcal/mol)
trifluoromethyl  CO[SiH2]C(F)(F)F      C[OH+][SiH2]C(F)(F)F      177.5
chloro           CO[SiH2]Cl            C[OH+][SiH2]Cl            182.2
ethynyl          C#C[SiH2]OC           C#C[SiH2][OH+]C           189.0
4-pyridyl        CO[SiH2]c1ccncc1      C[OH+][SiH2]c1ccncc1      190.3
2-furyl          CO[SiH2]c1ccco1       C[OH+][SiH2]c1ccco1       194.2
propynyl         CC#C[SiH2]OC          CC#C[SiH2][OH+]C          194.4
4-fluorophenyl   CO[SiH2]c1ccc(F)cc1   C[OH+][SiH2]c1ccc(F)cc1   194.6
phenyl           CO[SiH2]c1ccccc1      C[OH+][SiH2]c1ccccc1      196.7
oxiranyl         CO[SiH2]C1CO1         C[OH+][SiH2]C1CO1         196.7
acetyl           CO[SiH2]C(C)=O        C[OH+][SiH2]C(C)=O        197.1
hydroxymethyl    CO[SiH2]CO            C[OH+][SiH2]CO            198.9
4-methoxyphenyl  CO[SiH2]c1ccc(OC)cc1  COc1ccc([SiH2][OH+]C)cc1  200.1